# Reaction enthalpies from bond strengths, computed (gas phase, 298.15 K, bond dissociation enthalpies in kJ/mol, ±3 kJ/mol)

O=C(NCCc1ccccc1)OC[N+](=O)[O-] + ClCl → O=C(NCC(Cl)c1ccccc1)OC[N+](=O)[O-] + Cl; broken C-H in O=C(NCCc1ccccc1)OC[N+](=O)[O-] 384, Cl-Cl in ClCl 242; formed C-Cl in O=C(NCC(Cl)c1ccccc1)OC[N+](=O)[O-] 313, H-Cl in Cl 431; ΔH 626 - 744 = -118 kJ/mol